# Computed enthalpies of isomers (isolated molecules, 298.15 K)

## C8H10O4 (±0.2 kcal/mol)

isomer: relative enthalpy (kcal/mol)
C=C[C@@H]1C[C@@H](C(=O)OC)OC1=O: 0.0
C=C[C@@H]1C[C@H](C(=O)OC)OC1=O: 1.1

## C11H15O2P (±0.6 kcal/mol)

CC(=O)OCc1cccc(P(C)C)c1: 0.0
COC(=O)[C@@H](c1ccccc1)P(C)C: 1.9
CP(C)CC(=O)COc1ccccc1: 18.8
CP(C)[C@@H](C=O)COc1ccccc1: 23.9
CP(C)/C=C/[C@@H](O)Oc1ccccc1: 28.0

## C18H28N2O2 (±0.3 kcal/mol)

CNc1ccccc1CC[C@@H]1CCCC[C@H]1C[C@@H](O)C(N)=O: 0.0
CNc1ccccc1CC[C@@H]1CCCC[C@@H]1C[C@@H](O)C(N)=O: 0.1
CNc1ccccc1CC[C@@H]1CCCC[C@H]1C[C@H](O)C(N)=O: 1.2
CNc1ccccc1CC[C@@H]1CCCC[C@@H]1C[C@H](O)C(N)=O: 3.0